# Calculated bonds broken and formed (isolated molecules, 298.15 K, bond dissociation enthalpies in kcal/mol, ±0.6 kcal/mol)

NCc1ccc2ccc(C(N)=O)cc2n1 + water, O -> NC(=O)c1ccc2ccc(O)nc2c1 + methylamine, CN
Broken: C-C in NCc1ccc2ccc(C(N)=O)cc2n1 91.8, O-H in water, O 118.6
Formed: C-O in NC(=O)c1ccc2ccc(O)nc2c1 115.2, C-H in methylamine, CN 92.7
ΔH = 210.4 - 207.9 = 2.5 kcal/mol